## Computed bond dissociation enthalpies (isolated molecules, 298.15 K, ±0.019 eV)

### C=CCNCC(F)(F)F

bond  radicals formed           bond dissociation enthalpy (eV)
C-F   C=CCNC[C](F)F + [F]       5.512
C-H   [CH]=CCNCC(F)(F)F + [H]   4.835
C-H   C=[C]CNCC(F)(F)F + [H]    4.731
N-H   C=CC[N]CC(F)(F)F + [H]    4.176
C-C   [CH]=C + [CH2]NCC(F)(F)F  4.063
C-C   [CH2]NCC=C + F[C](F)F     4.023
C-H   C=CCN[CH]C(F)(F)F + [H]   3.968
C-N   C=CC[NH] + [CH2]C(F)(F)F  3.698
C-H   C=C[CH]NCC(F)(F)F + [H]   3.394
C-N   [CH2]C=C + [NH]CC(F)(F)F  3.023

### C=CCNCC=O

bond  radicals formed      bond dissociation enthalpy (eV)
C-H   [CH]=CCNCC=O + [H]   4.824
C-H   C=[C]CNCC=O + [H]    4.692
N-H   C=CC[N]CC=O + [H]    4.177
C-C   [CH]=C + [CH2]NCC=O  4.025
C-H   C=CCNC[C]=O + [H]    3.835
C-H   C=C[CH]NCC=O + [H]   3.433
C-N   C=CC[NH] + [CH2]C=O  3.312
C-C   [CH2]NCC=C + [CH]=O  3.306
C-H   C=CCN[CH]C=O + [H]   3.188
C-N   [CH2]C=C + [NH]CC=O  2.967

### C=CCNCCC

bond  radicals formed      bond dissociation enthalpy (eV)
C-H   [CH]=CCNCCC + [H]    4.833
C-H   C=[C]CNCCC + [H]     4.697
C-H   [CH2]CCNCC=C + [H]   4.378
C-H   C=CCNC[CH]C + [H]    4.287
N-H   C=CC[N]CCC + [H]     4.082
C-C   [CH]=C + [CH2]NCCC   4.015
C-H   C=CCN[CH]CC + [H]    3.978
C-C   [CH2]CNCC=C + [CH3]  3.874
C-N   C=CC[NH] + [CH2]CC   3.594
C-C   [CH2]NCC=C + [CH2]C  3.524
C-H   C=C[CH]NCCC + [H]    3.347
C-N   [CH2]C=C + CCC[NH]   2.925

### C=CCNCCl

bond  radicals formed     bond dissociation enthalpy (eV)
C-H   [CH]=CCNCCl + [H]   4.844
C-H   C=[C]CNCCl + [H]    4.740
N-H   C=CC[N]CCl + [H]    4.342
C-H   C=CCN[CH]Cl + [H]   4.196
C-C   [CH]=C + [CH2]NCCl  4.122
C-N   C=CC[NH] + [CH2]Cl  3.779
C-Cl  [CH2]NCC=C + [Cl]   3.571
C-H   C=C[CH]NCCl + [H]   3.469
C-N   [CH2]C=C + [NH]CCl  3.148

### C=CCNCF

bond  radicals formed    bond dissociation enthalpy (eV)
C-F   [CH2]NCC=C + [F]   4.883
C-H   [CH]=CCNCF + [H]   4.832
C-H   C=[C]CNCF + [H]    4.748
N-H   C=CC[N]CF + [H]    4.348
C-H   C=CCN[CH]F + [H]   4.317
C-C   [CH]=C + [CH2]NCF  4.112
C-N   C=CC[NH] + [CH2]F  4.015
C-H   C=C[CH]NCF + [H]   3.441
C-N   [CH2]C=C + [NH]CF  3.094

### C=CCNCN

bond  radicals formed     bond dissociation enthalpy (eV)
C-H   [CH]=CCNCN + [H]    4.829
C-H   C=[C]CNCN + [H]     4.687
N-H   C=CCNC[NH] + [H]    4.369
N-H   C=CC[N]CN + [H]     4.077
C-C   [CH]=C + [CH2]NCN   4.010
C-H   C=CCN[CH]N + [H]    3.954
C-N   [CH2]NCC=C + [NH2]  3.494
C-N   C=CC[NH] + [CH2]N   3.394
C-H   C=C[CH]NCN + [H]    3.342
C-N   [CH2]C=C + [NH]CN   2.900

### C=CCNCN(C)C

bond  radicals formed        bond dissociation enthalpy (eV)
C-H   [CH]=CCNCN(C)C + [H]   4.821
C-H   C=[C]CNCN(C)C + [H]    4.727
N-H   C=CC[N]CN(C)C + [H]    4.125
C-H   [CH2]N(C)CNCC=C + [H]  4.049
C-C   [CH]=C + [CH2]NCN(C)C  4.032
C-H   C=CCN[CH]N(C)C + [H]   3.999
C-N   C=CCNC[N]C + [CH3]     3.409
C-N   C=CC[NH] + [CH2]N(C)C  3.364
C-H   C=C[CH]NCN(C)C + [H]   3.341
C-N   [CH2]NCC=C + C[N]C     3.240
C-N   [CH2]C=C + CN(C)C[NH]  2.966